# Acidities (calculated, isolated molecules, 298.15 K, ±2 kJ/mol)

## CN(C)c1cc(Cl)cc(C(=O)O)c1

ion formed	atom	deprotonation enthalpy (kJ/mol)
CN(C)c1cc(Cl)cc(C(=O)[O-])c1	O	1411.9

## CN(C)c1cc(O)cc([N+](=O)[O-])c1

ion formed	atom	deprotonation enthalpy (kJ/mol)
CN(C)c1cc([O-])cc([N+](=O)[O-])c1	O	1411.8

## CN(C)c1cc(S(C)(=O)=O)cc(S(C)(=O)=O)c1

ion formed	atom	deprotonation enthalpy (kJ/mol)
[CH2-]S(=O)(=O)c1cc(N(C)C)cc(S(C)(=O)=O)c1	C	1497.0

## CN(C)c1cc(S)cc(S)c1

ion formed	atom	deprotonation enthalpy (kJ/mol)
CN(C)c1cc([S-])cc(S)c1	S	1413.4

## COC(=O)c1cc(Br)cc(CO)c1

ion formed	atom	deprotonation enthalpy (kJ/mol)
COC(=O)c1cc(Br)cc(C[O-])c1	O	1506.1